Enthalpies of isomers, calculated (isolated molecules, 298.15 K, from a machine-learned potential, ±0.012 eV):

C4H8N2O2Si:

| isomer | ΔH relative to the lowest isomer listed (eV) |
| --- | --- |
| NC(=O)[C@@H]1NC(=O)[C@H]1[SiH3] | 0.431 |
| N#C[C@@](O)(C[SiH3])C(N)=O | 0.578 |
| NC(=O)CC(=O)/N=C\[SiH3] | 0.829 |
| N#CC[C@@H](N[SiH3])C(=O)O | 0.000 |
| N#C[C@@](N)([SiH3])CC(=O)O | 0.591 |

C12H17ClF2:

| isomer | ΔH relative to the lowest isomer listed (eV) |
| --- | --- |
| C#CC[C@@H](C)[C@]1(Cl)CC[C@@H](C)[C@@H]1C(F)F | 0.000 |
| C#CC[C@@H](C)[C@@]1(Cl)CC[C@H](C)[C@@H]1C(F)F | 0.073 |
| C#CC[C@@H](C)[C@@]1(Cl)CC[C@H](C)[C@H]1C(F)F | 0.018 |
| C#CC[C@@H](C)[C@@]1(Cl)CC[C@@H](C)[C@H]1C(F)F | 0.128 |

C15H19NO2:

| isomer | ΔH relative to the lowest isomer listed (eV) |
| --- | --- |
| O=C(Oc1ccccc1)[C@@H]1C[C@H]2CCCN[C@@H]2C1 | 0.058 |
| O=C(Oc1ccccc1)[C@@H]1C[C@H]2CCCN[C@H]2C1 | 0.080 |
| O=C(Oc1ccccc1)[C@@H]1C[C@@H]2CCCN[C@H]2C1 | 0.021 |
| O=C(Oc1ccccc1)[C@@H]1C[C@@H]2CCCN[C@@H]2C1 | 0.000 |